Reaction enthalpies from bond strengths (calculated, gas phase, 298.15 K, bond dissociation enthalpies in kJ/mol, machine-learned potential, ±2 kJ/mol)

CS(=O)(=O)C=CCN + chlorine, ClCl → NCl + CS(=O)(=O)C=CCCl
Broken: N-C in CS(=O)(=O)C=CCN 301.9, Cl-Cl in chlorine, ClCl 242.0
Formed: N-Cl in NCl 256.4, C-Cl in CS(=O)(=O)C=CCCl 288.1
ΔH = 543.9 - 544.5 = -0.6 kJ/mol